## Computed conformers (isolated molecules, atoms numbered as in the SMILES, hydrogens last, ±0.4 kJ/mol)

### O/N=C\c1ccc(/C=C/[C@]23CNC[C@H]2C[C@H](S)C3)cc1C(F)F

conformer	shape	relative energy (kJ/mol)
1	H24-O1-N2-C3 177°; N2-C3-C4-C5 -116°; C6-C7-C8-C9 12°; C8-C9-C10-C11 -12°; C15-C16-S17-H39 -59°	0.0
2	H24-O1-N2-C3 -176°; N2-C3-C4-C5 -27°; C6-C7-C8-C9 15°; C8-C9-C10-C11 -12°; C15-C16-S17-H39 67°	0.3
3	H24-O1-N2-C3 178°; N2-C3-C4-C5 -123°; C6-C7-C8-C9 -167°; C8-C9-C10-C11 -117°; C15-C16-S17-H39 -59°	2.7
4	H24-O1-N2-C3 177°; N2-C3-C4-C5 -115°; C6-C7-C8-C9 -162°; C8-C9-C10-C11 144°; C15-C16-S17-H39 178°	4.1

### O=C(CO)[C@H]1N[C@H](NN/C(=N\O)NC(=O)n2ncnn2)CCS1

conformer	shape	relative energy (kJ/mol)
1	O1-C2-C3-O4 153°; C2-C3-O4-H26 -83°; O1-C2-C5-N6 -22°; N6-C7-N8-N9 61°; C7-N8-N9-C10 -96°; hydrogen bond O4-H···O15 2.15 Å	0.0
2	O1-C2-C3-O4 -7°; C2-C3-O4-H26 8°; O1-C2-C5-N6 -31°; N6-C7-N8-N9 67°; C7-N8-N9-C10 -97°; C2 on C5 axial; N8 on C7 equatorial; hydrogen bond O4-H···O1 2.05 Å	18.8
3	O1-C2-C3-O4 -8°; C2-C3-O4-H26 8°; O1-C2-C5-N6 -148°; N6-C7-N8-N9 68°; C7-N8-N9-C10 -101°; C2 on C5 equatorial; N8 on C7 axial; hydrogen bond O4-H···O1 2.03 Å	27.5

### CCN[C@H](C#Cc1nnn[nH]1)c1nsc(C(N)=O)n1

conformer	shape	relative energy (kJ/mol)
1	C1-C2-N3-C4 178°; C2-N3-C4-C5 -61°; N3-C4-C12-N13 -121°; S14-C15-C16-N17 -178°; C15-C16-N17-H28 2°	0.0
2	C1-C2-N3-C4 180°; C2-N3-C4-C5 -180°; N3-C4-C12-N13 -121°; S14-C15-C16-N17 -177°; C15-C16-N17-H28 177°	1.0
3	C1-C2-N3-C4 179°; C2-N3-C4-C5 -60°; N3-C4-C12-N13 65°; S14-C15-C16-N17 -180°; C15-C16-N17-H28 0°	2.1
4	C1-C2-N3-C4 66°; C2-N3-C4-C5 176°; N3-C4-C12-N13 -116°; S14-C15-C16-N17 -176°; C15-C16-N17-H28 177°	2.5
5	C1-C2-N3-C4 -179°; C2-N3-C4-C5 68°; N3-C4-C12-N13 -62°; S14-C15-C16-N17 -179°; C15-C16-N17-H28 0°	3.9

### F[C@]1(/C=C/CCc2[nH]ncc2/C=N/c2cccnc2)CCCOC1

conformer	shape	relative energy (kJ/mol)
1	F1-C2-C3-C4 -4°; C3-C4-C5-C6 -106°; C4-C5-C6-C7 60°; C5-C6-C7-N8 -98°; C10-C11-C12-N13 174°; F1 on C2 axial; C3 on C2 equatorial	0.0
2	F1-C2-C3-C4 -2°; C3-C4-C5-C6 -121°; C4-C5-C6-C7 -176°; C5-C6-C7-N8 -103°; C10-C11-C12-N13 178°; F1 on C2 axial; C3 on C2 equatorial	7.1
3	F1-C2-C3-C4 114°; C3-C4-C5-C6 98°; C4-C5-C6-C7 56°; C5-C6-C7-N8 -97°; C10-C11-C12-N13 174°; F1 on C2 axial; C3 on C2 equatorial	9.5
4	F1-C2-C3-C4 -130°; C3-C4-C5-C6 -119°; C4-C5-C6-C7 35°; C5-C6-C7-N8 -119°; C10-C11-C12-N13 -174°; F1 on C2 axial; C3 on C2 equatorial	10.9
5	F1-C2-C3-C4 4°; C3-C4-C5-C6 -118°; C4-C5-C6-C7 -67°; C5-C6-C7-N8 -20°; C10-C11-C12-N13 -176°; F1 on C2 axial; C3 on C2 equatorial	14.9